## Calculated geometry (gas phase, Å, at the energy minimum)

26
C11H13NO
C 1.714 1.151 -0.959
H -0.984 -0.395 2.151
C -0.780 -2.631 1.781
C -1.048 -0.670 -1.074
C -1.241 -1.193 1.458
C 0.993 3.459 0.271
H -2.312 -1.161 1.256
C -0.439 -1.285 0.138
N 2.288 3.131 0.283
C 0.369 1.499 -0.957
H -1.427 1.203 -2.146
C 2.624 1.994 -0.331
C -0.489 -2.825 0.277
H 2.040 0.246 -1.450
H -1.358 -3.227 -0.245
C 0.007 2.689 -0.333
C -0.668 0.653 -1.598
H 0.393 -3.389 -0.013
H -2.061 -1.003 -1.292
H 0.733 4.385 0.766
H 0.141 -2.627 2.362
H 3.677 1.744 -0.323
O -0.233 -0.541 -2.245
H -1.024 3.016 -0.314
H 0.578 -0.921 0.282
H -1.494 -3.300 2.253
SMILES: c1cc([C@H]2O[C@H]2C2CCC2)ccn1

26
C11H13NO
C -0.632 -0.053 0.328
H -0.570 2.136 -2.379
H 1.497 4.079 -1.577
C -1.057 -1.302 1.001
C 0.181 2.237 -1.599
H 2.357 2.284 -0.073
H -0.285 2.590 -0.680
H 3.241 1.702 -1.503
H 1.698 3.009 -2.977
H -3.399 -3.736 0.889
H 1.435 -0.691 0.041
C -2.526 -3.181 1.207
C -2.185 -1.993 0.573
C 1.458 3.047 -1.916
N -1.836 -3.706 2.222
C 0.745 0.126 -0.154
H -1.414 0.498 -0.186
C -0.762 -3.026 2.632
H -2.791 -1.618 -0.241
H 1.223 0.411 -2.200
O 0.293 0.775 1.038
C -0.334 -1.833 2.065
H -0.217 -3.458 3.462
C 2.267 1.999 -1.121
H 0.532 -1.314 2.449
C 1.083 1.018 -1.304
SMILES: c1cc([C@H]2O[C@@H]2C2CCC2)ccn1

45
C14H22N2O5S2
H -1.089 4.133 2.168
H -3.365 -0.867 0.117
O -1.715 1.351 -2.321
O 2.445 -1.144 -1.216
N 0.312 -1.322 -0.417
H -0.558 -1.807 -0.569
C 4.152 -0.859 1.285
O 2.297 -2.300 1.660
C -1.883 0.259 -1.568
H 4.375 0.076 1.802
H -0.733 0.500 -3.933
H 4.421 -0.741 0.237
H -0.667 3.716 0.493
N -3.305 0.243 1.836
C -0.418 0.874 0.437
S 0.762 1.678 -0.680
H 1.170 -3.603 -1.985
C 0.298 -0.476 0.766
H -2.662 0.707 2.466
C -2.617 -0.406 0.758
C 1.691 -0.046 1.237
C -1.616 1.100 -3.729
H 1.562 0.307 2.266
H -3.849 -0.433 2.354
H 1.525 -2.409 -3.233
H -1.530 2.076 -4.192
H 2.963 0.912 -0.272
C -0.574 -1.225 1.773
O -2.078 -0.842 -2.018
H -0.131 -2.561 -2.588
H -0.718 -0.637 2.683
C 1.314 -1.607 -1.282
H -2.501 0.579 -4.083
H 2.426 2.002 1.034
S -0.521 1.867 2.002
C -1.846 0.633 -0.096
H -2.396 1.570 -0.033
C 2.147 1.169 0.393
C 0.929 -2.604 -2.347
H -0.116 -2.176 2.025
C -1.220 3.400 1.376
C 2.688 -1.189 1.376
H 4.726 -1.673 1.717
H -2.281 3.300 1.157
O -1.813 -1.525 1.143
SMILES: COC(=O)[C@H]1[C@H](N)OC[C@]2(NC(C)=O)[C@@H](C(C)=O)CS[C@@]12SC

45
C14H22N2O5S2
C 2.244 1.421 1.507
H -3.334 1.022 -0.897
S 1.608 1.960 -0.100
H -2.244 -0.328 -1.209
H 0.333 3.338 1.968
H -2.131 -3.663 1.992
H 1.552 -0.048 2.933
H -0.541 1.065 -5.201
H 3.131 0.811 1.349
H -2.901 -0.069 0.433
O -0.805 0.815 3.499
C 0.060 1.413 2.883
H 2.682 -2.494 -2.452
N 1.788 -2.035 -2.351
H 0.978 3.186 3.605
C 0.510 -0.184 -1.514
C -1.206 -2.076 0.938
O -0.945 0.363 -3.290
C 0.361 0.614 -0.212
H 2.318 -1.562 1.529
C -1.287 1.175 -4.419
H 1.133 -2.664 -1.905
S -1.190 1.567 -0.117
O 0.968 1.528 -3.152
H -3.250 -2.606 1.146
C -2.540 0.412 -0.471
H -0.938 -0.670 2.378
H 2.515 2.299 2.089
N -0.563 -1.026 1.509
H -0.220 -0.989 -1.487
C -2.350 -2.624 1.757
H -1.346 2.219 -4.123
C 0.148 2.910 2.950
H 2.564 -0.129 -2.185
C 1.914 -0.804 -1.634
C 0.610 -0.320 1.022
C 0.233 0.672 -2.730
H 1.209 -2.293 0.362
C 1.699 -1.365 0.655
O 2.558 -0.908 -0.358
O -0.917 -2.566 -0.146
H -2.522 -2.074 2.679
H -2.252 0.813 -4.755
C 1.140 0.600 2.154
H -0.776 3.293 3.370
SMILES: COC(=O)[C@H]1[C@H](N)OC[C@@]2(NC(C)=O)[C@H](C(C)=O)CS[C@@]12SC

18
C7H6BrF2NS
H 1.967 2.391 0.323
H 2.171 1.535 -1.208
H 0.210 1.016 -2.541
H 0.821 2.649 -0.986
H -0.657 -0.396 -2.769
C 1.439 1.899 -0.487
S -1.918 -2.718 1.628
C -0.954 -1.391 1.008
C -0.825 -1.129 -0.347
F 1.101 1.314 2.247
F -1.465 -1.917 -1.241
C 0.603 0.767 0.028
C 0.469 0.510 1.383
C -0.071 -0.081 -0.860
Br -0.394 -0.801 3.743
H -2.270 -3.177 0.423
C -0.283 -0.540 1.889
N 0.055 0.071 -2.234
SMILES: Cc1c(N)c(F)c(S)c(Br)c1F

19
C5H9NO3S
O -2.179 1.917 0.804
H -1.318 0.690 -1.632
O 1.620 -1.566 1.412
H -2.826 -0.970 -0.525
H -1.957 -0.722 1.004
C 2.423 0.795 0.566
N -1.174 1.715 0.149
O -0.235 2.492 0.026
H 2.029 1.719 0.151
C 0.232 -0.370 -0.513
H -0.321 -2.427 0.170
C -1.858 -0.773 -0.078
H 2.989 0.227 -0.170
S 1.058 -0.227 1.119
C -1.078 0.430 -0.602
C -0.649 -1.641 -0.505
H 0.967 -0.248 -1.305
H 3.038 0.998 1.439
H -0.760 -2.038 -1.511
SMILES: C[S@](=O)[C@H]1CC[C@H]1[N+](=O)[O-]